# Bond dissociation enthalpy by substituent, calculated (gas phase, 298.15 K, machine-learned potential, ±0.4 kcal/mol)

| substituent | molecule | product | bond dissociation enthalpy (kcal/mol) |
| --- | --- | --- | --- |
| 2-thienyl | BrC=C=Cc1cccs1 | Br[C]=C=Cc1cccs1 + [H] | 86.8 |
| 4-methoxyphenyl | COc1ccc(C=C=CBr)cc1 | COc1ccc(C=C=[C]Br)cc1 + [H] | 88.8 |
| propynyl | CC#CC=C=CBr | CC#CC=C=[C]Br + [H] | 89.1 |
| bromo | BrC=C=CBr | Br[C]=C=CBr + [H] | 93.2 |
| dihydroxyboryl | OB(O)C=C=CBr | OB(O)C=C=[C]Br + [H] | 93.5 |
| H | C=C=CBr | C=C=[C]Br + [H] | 94.7 |